Computed bond dissociation enthalpies (isolated molecules, 298.15 K, from a machine-learned potential, ±0.02 eV)

CP(C)C=CB(O)O:

| bond | radicals formed | bond dissociation enthalpy (eV) |
| --- | --- | --- |
| C-P | [CH3] + C[P]C=CB(O)O | 3.085 |
| C-P | C[P]C + [CH]=CB(O)O | 3.627 |
| C-H | [CH2]P(C)C=CB(O)O + [H] | 4.262 |
| C-H | CP(C)[C]=CB(O)O + [H] | 4.317 |
| C-H | CP(C)C=[C]B(O)O + [H] | 4.454 |
| C-B | [CH]=CP(C)C + O[B]O | 5.030 |
| O-H | CP(C)C=CB([O])O + [H] | 5.038 |
| B-O | CP(C)C=C[B]O + [OH] | 6.533 |

CS(=O)(=O)C=CB(O)O:

| bond | radicals formed | bond dissociation enthalpy (eV) |
| --- | --- | --- |
| C-S | [CH3] + O=[S](=O)C=CB(O)O | 3.155 |
| C-S | C[S](=O)=O + [CH]=CB(O)O | 3.459 |
| C-H | CS(=O)(=O)C=[C]B(O)O + [H] | 4.466 |
| C-H | [CH2]S(=O)(=O)C=CB(O)O + [H] | 4.533 |
| C-H | CS(=O)(=O)[C]=CB(O)O + [H] | 4.626 |
| C-B | [CH]=CS(C)(=O)=O + O[B]O | 5.095 |
| O-H | CS(=O)(=O)C=CB([O])O + [H] | 5.105 |
| B-O | CS(=O)(=O)C=C[B]O + [OH] | 6.526 |